Calculated reaction thermochemistry (isolated molecules, 298.15 K, from a machine-learned potential, ±0.03 eV)

reaction: reaction enthalpy (eV)
C=CCC(=O)CC(=O)S + water, O ⇌ CC(O)CC(=O)CC(=O)S: -0.619
C=CCC(=O)CC(=O)S + hydrogen cyanide, C#N ⇌ C=CCC(O)(C#N)CC(=O)S: -0.599
C=CCC(=O)CC(=O)S + chlorine, ClCl ⇌ C=CC(Cl)C(=O)CC(=O)S + hydrogen chloride, Cl: -1.170
C=CCC(=O)CC(=O)S + hydrogen, [H][H] ⇌ CCCC(=O)CC(=O)S: -1.333
C=CCC(=O)CC(=O)[SiH3] + hydrogen, [H][H] ⇌ C=CCC(=O)CC(O)[SiH3]: -0.876
C=CCC(=O)CC(=O)[SiH3] + water, O ⇌ C=CCC(O)(O)CC(=O)[SiH3]: -0.368
C=CCC(=O)CC(=O)[SiH3] + methanol, CO ⇌ C=CCC(O)(CC(=O)[SiH3])OC: -0.503
C=CCC(=O)CC(=O)[SiH3] + hydrogen cyanide, C#N ⇌ C=CCC(=O)CC(O)([SiH3])C#N: -0.723
C=CCC(=O)CC(=O)[Si](C)(C)C + methanol, CO ⇌ C=CCC(O)(CC(=O)[Si](C)(C)C)OC: -0.510
C=CCC(=O)CC(=O)[Si](C)(C)C + hydrogen cyanide, C#N ⇌ C=CCC(O)(C#N)CC(=O)[Si](C)(C)C: -0.574
C=CCC(=O)CC(=O)[Si](C)(C)C + chlorine, ClCl ⇌ C=CCC(=O)C(Cl)C(=O)[Si](C)(C)C + hydrogen chloride, Cl: -1.114
C=CCC(=O)CC(=O)[Si](C)(C)C + hydrogen cyanide, C#N ⇌ C=CCC(=O)CC(O)(C#N)[Si](C)(C)C: -0.778
CC#CC(=O)CC(=O)NC(C)=O + methanol, CO ⇌ CC#CC(O)(CC(=O)NC(C)=O)OC: -0.385
CC#CC(=O)CC(=O)NC(C)=O + methylamine, CN ⇌ CC#CC(CC(=O)NC(C)=O)=NC + water, O: -0.294
CC#CC(=O)CC(=O)NC(C)=O + chlorine, ClCl ⇌ CC#CC(=O)CC(=O)NC(=O)CCl + hydrogen chloride, Cl: -1.093
CC#CC(=O)CC(=O)NC(C)=O + water, O ⇌ CC#CC(=O)CC(N)=O + acetic acid, CC(=O)O: -0.175
CC#CC(=O)CC(=O)O + water, O ⇌ CC#CC(O)(O)CC(=O)O: -0.281
CC#CC(=O)CC(=O)O + methylamine, CN ⇌ CC#CC(CC(=O)O)=NC + water, O: -0.341
CC#CC(=O)CC(=O)O + methylamine, CN ⇌ CC#CC(=O)CC(=O)NC + water, O: -0.401
CC#CC(=O)CC(=O)O + methane, C ⇌ CC#CC + O=CCC(=O)O: 0.273
CC(=O)C(=O)CC(=O)N(C)C + methane, C ⇌ CC(=O)C(C)=O + CC(=O)N(C)C: 0.122
CC(=O)C(=O)CC(=O)N(C)C + hydrogen, [H][H] ⇌ CC(=O)C(O)CC(=O)N(C)C: -0.916
CC(=O)C(=O)CC(=O)N(C)C + chlorine, ClCl ⇌ CC(=O)C(=O)CC(=O)N(C)CCl + hydrogen chloride, Cl: -1.296
CC(=O)C(=O)CC(=O)N(C)C + water, O ⇌ CN(C)C(=O)CC(=O)C(C)(O)O: -0.361